Distorted molecules: calculated positions (pm) and forces (nN, ±0.014); atoms in the order of the SMILES, hydrogens last

# CO/C=C/c1cccc(C(C)C)c1

Energy above the relaxed shape: 112 zJ

atom x y z Fx Fy Fz
C1 421.6 -135.7 -263.9 -0.782 0.244 0.571
O2 326.7 -34.6 -291.8 -2.024 1.905 -0.250
C3 222.6 -6.6 -202.3 10.711 -13.568 6.629
C4 216.4 -81.2 -82.4 -1.780 3.804 -3.528
C5 107.9 -54.5 12.9 0.202 -0.300 0.213
C6 124.1 -92.3 146.3 -0.078 -0.012 0.030
C7 23.9 -68.1 239.4 -0.011 -0.008 0.014
C8 -94.1 -6.0 200.9 0.006 -0.001 0.073
C9 -113.5 32.1 67.9 0.010 0.027 -0.031
C10 -242.0 98.6 24.3 0.000 0.032 0.056
C11 -362.9 8.8 49.5 -0.025 -0.001 -0.024
C12 -260.1 233.9 93.0 -0.026 -0.008 -0.065
C13 -12.6 6.7 -24.2 -0.022 -0.003 0.040
H14 488.6 -138.8 -349.0 -0.063 0.087 -0.038
H15 477.9 -112.3 -173.4 0.031 -0.023 0.041
H16 372.5 -232.5 -251.8 0.018 -0.046 0.025
H17 163.2 62.6 -229.5 -6.348 7.667 -3.266
H18 288.7 -155.6 -52.5 0.168 0.229 -0.503
H19 216.1 -140.5 176.9 0.014 -0.008 0.016
H20 38.0 -98.1 342.3 -0.007 0.006 0.022
H21 -171.5 11.9 274.4 0.021 0.000 -0.032
H22 -234.4 115.9 -83.3 -0.005 0.006 -0.015
H23 -375.7 -9.8 156.2 -0.002 -0.002 -0.009
H24 -454.0 56.0 12.6 0.012 0.002 0.011
H25 -351.3 -87.4 -0.2 0.001 -0.010 0.004
H26 -351.2 282.8 58.0 0.033 -0.013 0.006
H27 -268.3 221.4 200.9 -0.003 -0.004 0.030
H28 -175.6 299.7 73.1 -0.002 0.004 0.002
H29 -29.2 33.0 -128.0 -0.050 -0.007 -0.017

# S/C=C/c1cccc(-c2ccc(Cl)cc2)c1

Energy above the relaxed shape: 831 zJ

atom x y z Fx Fy Fz
S1 486.9 35.2 246.5 11.082 2.975 3.446
C2 348.9 8.5 177.7 -7.180 -1.473 -3.562
C3 247.7 -44.8 241.7 -8.752 -3.078 -3.222
C4 101.6 -86.8 176.0 3.878 8.919 -1.886
C5 5.3 -152.0 245.1 7.594 -4.058 9.998
C6 -109.4 -186.1 196.8 -5.549 5.085 -8.540
C7 -146.5 -108.6 73.5 -9.856 -10.549 5.025
C8 -68.1 -28.9 7.4 0.288 3.881 -5.475
C9 -102.8 31.1 -128.3 5.905 7.546 10.461
C10 -175.3 -32.7 -208.0 -8.830 -9.338 -11.653
C11 -217.2 24.0 -340.6 5.968 2.072 11.234
C12 -177.6 152.9 -346.0 -6.509 -1.542 -11.405
Cl13 -235.7 238.3 -501.1 0.826 -0.760 1.678
C14 -110.0 227.5 -263.7 5.376 10.209 1.733
C15 -71.3 171.7 -150.7 3.483 -3.692 6.203
C16 50.0 -6.2 64.9 11.536 -0.866 1.363
H17 471.5 -11.9 370.0 -0.654 -0.276 0.148
H18 345.3 36.9 73.8 -0.231 -0.129 -0.351
H19 249.6 -70.6 343.9 0.523 -0.432 1.689
H20 35.9 -195.5 352.0 -0.839 1.219 -3.687
H21 -178.4 -247.3 242.6 -2.164 -1.695 1.356
H22 -253.8 -142.0 36.0 3.662 1.710 0.737
H23 -209.9 -143.1 -189.7 1.304 3.556 -0.273
H24 -275.6 -30.0 -397.8 -4.182 -3.321 -5.076
H25 -73.0 338.9 -287.5 -2.092 -4.377 0.551
H26 -5.8 220.1 -71.3 -1.764 -0.625 -2.080
H27 134.5 49.4 7.5 -2.825 -0.963 1.590

# N#C[C@H](N)CS

Energy above the relaxed shape: 154 zJ

atom x y z Fx Fy Fz
N1 -3.4 -135.3 221.5 -0.047 -0.056 0.016
C2 -34.0 -76.7 126.6 0.250 0.344 -0.090
C3 -69.7 -3.0 2.9 -0.819 -2.345 -1.525
N4 -70.6 -85.5 -116.3 -1.082 -1.447 -0.151
C5 26.7 101.7 -32.2 0.577 6.529 10.368
S6 197.5 66.3 -43.7 1.857 -0.968 -1.320
H7 -170.1 37.1 17.6 0.209 0.306 -0.055
H8 22.7 -121.1 -133.3 0.002 -0.055 0.024
H9 -132.3 -164.7 -104.9 0.008 -0.217 -0.203
H10 19.9 182.0 70.3 0.266 -3.123 -4.216
H11 -4.7 169.1 -104.6 -0.816 0.904 -2.929
H12 219.3 16.8 78.8 -0.408 0.128 0.080

# CC(=O)N[C@H]1COC(=O)[C@H]1Oc1ccccc1

Energy above the relaxed shape: 1876 zJ

atom x y z Fx Fy Fz
C1 89.1 -433.2 -1.0 16.196 2.380 -0.871
C2 176.7 -295.2 34.0 -1.441 2.375 -1.270
O3 288.1 -272.2 79.4 -0.708 -3.097 -0.056
N4 104.7 -178.8 -2.5 7.157 -7.239 -1.673
C5 170.8 -58.5 9.1 1.101 0.976 9.465
C6 300.0 -39.0 -60.8 -5.701 12.063 -0.721
O7 248.5 31.6 -187.6 -1.098 -0.610 -1.373
C8 95.5 75.4 -176.9 24.193 -11.732 23.269
O9 35.9 115.3 -252.5 -17.161 11.003 -22.725
C10 98.1 59.7 -31.5 -11.893 1.624 4.649
O11 -56.6 17.5 2.2 -0.054 3.994 -0.209
C12 -163.1 135.5 27.5 23.256 1.254 -10.725
C13 -114.3 276.3 -23.9 6.609 -19.829 0.059
C14 -215.7 339.0 3.4 -1.944 21.382 -5.445
C15 -317.4 317.0 79.0 -7.289 -9.659 7.240
C16 -350.1 185.2 131.7 0.568 4.204 -2.252
C17 -257.3 89.2 89.1 -14.419 -8.526 10.170
H18 64.4 -463.7 85.0 -4.265 -3.583 10.563
H19 165.1 -511.6 -30.5 -1.962 1.815 -1.322
H20 20.8 -392.4 -53.0 -7.911 2.440 -7.035
H21 15.9 -191.5 -21.5 -8.338 0.191 -2.188
H22 172.1 -66.7 127.2 2.033 2.768 -2.847
H23 340.7 -120.6 -87.3 5.392 -8.745 -3.028
H24 362.7 41.7 -16.4 -0.373 -1.922 0.140
H25 102.3 150.9 37.3 1.399 -1.678 -2.380
H26 -40.8 256.6 -98.9 0.426 2.329 -0.214
H27 -200.0 456.3 -41.2 -1.979 -4.079 1.876
H28 -388.5 384.2 90.6 -4.574 5.313 1.086
H29 -440.2 158.3 189.0 0.930 0.855 -0.569
H30 -279.9 -22.1 121.5 1.850 3.729 -1.610